Isomers (computed, gas phase, 298.15 K)

C6H12BP (±0.4 kcal/mol)

isomer: enthalpy above the lowest of these (kcal/mol)
C#CCBCP(C)C: 10.9
CC#CBCP(C)C: 0.0

C9H8N2O2 (±0.6 kcal/mol)

Cc1cccc2cc([N+](=O)[O-])[nH]c12: 80.7
N#CCOc1cccc(C(N)=O)c1: 31.9
CC(=O)Oc1cccnc1CC#N: 28.1
N#Cc1cccc(OCC(N)=O)c1: 27.5
Nc1cc2cccc(C(=O)O)c2[nH]1: 0.0

C13H16F3NO (±0.8 kcal/mol)

CC(C)(C)/C(Cc1ccc(C(F)(F)F)cc1)=N/O: 34.7
CC(C)(C)c1cc2c(cn1)CC[C@H]2OC(F)(F)F: 0.6
CC(C)CN(C=O)Cc1ccc(C(F)(F)F)cc1: 0.0

C12H14N2 (±0.6 kcal/mol)

CN(C)C/C=C/c1cccc(C#N)c1: 31.8
CN(C)c1cccc(/C=C/CC#N)c1: 30.4
C=Cc1cccc2cc(N(C)C)[nH]c12: 21.3
C=Cc1cc2cccc(N(C)C)c2[nH]1: 20.4
N#CN1CC[C@H](Cc2ccccc2)C1: 19.2
N#C[C@H]1CCN(Cc2ccccc2)C1: 18.4
CN(C)c1ccc(-c2ccccc2)[nH]1: 16.3
CCc1ccc(-c2ccc(N)cc2)[nH]1: 0.0

C15H26N4O3S (±0.3 kcal/mol)

CS[C@@]1(CN)CC[C@@H]([C@H](C(C)=O)n2cnnc2O[C@H](C)O)CC1: 2.2
CS[C@@]1(CN)CC[C@H]([C@H](C(C)=O)n2cnnc2O[C@@H](C)O)CC1: 0.9
CS[C@@]1(CN)CC[C@@H]([C@H](C(C)=O)n2cnnc2O[C@@H](C)O)CC1: 0.0

C6H6BrNO (±0.4 kcal/mol)

CC#CC[C@](O)(Br)C#N: 26.9
C=C(Br)CO/C=C/C#N: 20.9
Br/C=N\Cc1ccco1: 8.0
N#CC[C@H](C=O)/C=C\Br: 6.3
N=C(CBr)c1ccco1: 0.0

C10H12BF3O2 (±0.7 kcal/mol)

OB(O)CCCc1ccc(C(F)(F)F)cc1: 4.6
C[C@H](CC(F)(F)F)c1cccc(B(O)O)c1: 0.0

C6H8O4 (±0.2 kcal/mol)

COC(=O)/C=C\OC(C)=O: 2.2
COC(=O)/C=C/OC(C)=O: 0.0